Electron affinities of radicals, computed (gas phase, 298.15 K, ±0.5 kcal/mol):

radical,anion,electron affinity (kcal/mol)
CS(=O)(=O)[CH]CCC(=O)N=[N+]=[N-],CS(=O)(=O)[CH-]CCC(=O)N=[N+]=[N-],52.5
[CH2]S(=O)(=O)CCCC(=O)N=[N+]=[N-],[CH2-]S(=O)(=O)CCCC(=O)N=[N+]=[N-],56.4
[CH2]C(=O)Nc1ncns1,[CH2-]C(=O)Nc1ncns1,59.0
C=C(C)NC(=O)[N]Oc1ccccc1,C=C(C)NC(=O)[N-]Oc1ccccc1,59.9
C=C(C)[N]C(=O)NOc1ccccc1,C=C(C)[N-]C(=O)NOc1ccccc1,62.4
CS(=O)(=O)CC[CH]C(=O)N=[N+]=[N-],CS(=O)(=O)CC[CH-]C(=O)N=[N+]=[N-],64.0
CC(=O)[N]c1ncns1,CC(=O)[N-]c1ncns1,83.3